Calculated positions (Å), relaxed molecules. Atoms in the order of the SMILES, hydrogens last

## C=CC/N=N/C

Bonds of each atom but hydrogen, with their lengths:
C1: C2 1.330, H7 1.080, H8 1.082
C2: C1 1.330, C3 1.495, H9 1.084
C3: C2 1.495, N4 1.470, H10 1.091, H11 1.092
N4: C3 1.470, N5 1.238
N5: N4 1.238, C6 1.460
C6: N5 1.460, H12 1.088, H13 1.088, H14 1.089

Double bonds: C1=C2, N4=N5

N4=N5 E: C3 and C6 on opposite sides

{"atoms": ["C", "C", "C", "N", "N", "C", "H", "H", "H", "H", "H", "H", "H", "H"],
 "positions": [[2.474, 0.417, -0.987], [1.382, -0.335, -1.096], [0.631, -0.87, 0.081], [-0.773, -0.44, 0.006], [-1.135, 0.161, 1.026], [-2.529, 0.59, 0.958], [2.999, 0.774, -1.861], [2.873, 0.688, -0.019], [0.99, -0.59, -2.074], [1.078, -0.55, 1.023], [0.609, -1.961, 0.04], [-3.059, 0.132, 1.791], [-2.553, 1.668, 1.102], [-2.988, 0.315, 0.009]]}

## N[C@@](O)(CF)CC(=O)O

Bonds of each atom but hydrogen, with their lengths:
N1: C2 1.438, H10 1.012, H11 1.012
C2: N1 1.438, O3 1.423, C4 1.520, C6 1.526
O3: C2 1.423, H12 0.963
C4: C2 1.520, F5 1.380, H13 1.088, H14 1.089
F5: C4 1.380
C6: C2 1.526, C7 1.500, H15 1.088, H16 1.091
C7: C6 1.500, O8 1.210, O9 1.339
O8: C7 1.210
O9: C7 1.339, H17 0.967

Double bond: C7=O8

{"atoms": ["N", "C", "O", "C", "F", "C", "C", "O", "O", "H", "H", "H", "H", "H", "H", "H", "H"],
 "positions": [[0.973, -0.888, -0.978], [-0.251, -0.233, -0.603], [-0.545, 0.943, -1.349], [-1.429, -1.137, -0.926], [-1.407, -2.271, -0.14], [-0.227, 0.071, 0.892], [0.846, 1.048, 1.27], [1.519, 1.691, 0.497], [0.978, 1.161, 2.598], [0.953, -1.118, -1.963], [1.764, -0.276, -0.823], [0.174, 1.561, -1.178], [-2.358, -0.604, -0.736], [-1.384, -1.436, -1.972], [-0.091, -0.844, 1.464], [-1.181, 0.509, 1.191], [1.664, 1.824, 2.754]]}

## C=C/C=C(\C(=O)S(C)(=O)=O)c1ccco1

Bonds of each atom but hydrogen, with their lengths:
C1: C2 1.341, H16 1.082, H17 1.080
C2: C1 1.341, C3 1.446, H18 1.081
C3: C2 1.446, C4 1.357, H19 1.083
C4: C3 1.357, C5 1.480, C11 1.450
C5: C4 1.480, O6 1.204, S7 1.857
O6: C5 1.204
S7: C5 1.857, C8 1.764, O9 1.432, O10 1.435
C8: S7 1.764, H20 1.088, H21 1.086, H22 1.083
O9: S7 1.432
O10: S7 1.435
C11: C4 1.450, C12 1.363, O15 1.366
C12: C11 1.363, C13 1.428, H23 1.075
C13: C12 1.428, C14 1.354, H24 1.075
C14: C13 1.354, O15 1.358, H25 1.074
O15: C11 1.366, C14 1.358

Double bonds: C1=C2, C3=C4, C5=O6, S7=O9, S7=O10
Aromatic bonds: C11:C12, C11:O15, C12:C13, C13:C14, C14:O15

C3=C4 Z: C2 and C5 on the same side

{"atoms": ["C", "C", "C", "C", "C", "O", "S", "C", "O", "O", "C", "C", "C", "C", "O", "H", "H", "H", "H", "H", "H", "H", "H", "H", "H"],
 "positions": [[3.854, 0.834, -0.992], [2.783, 0.262, -0.423], [1.512, 0.948, -0.364], [0.346, 0.489, 0.156], [0.293, -0.87, 0.739], [1.133, -1.375, 1.439], [-1.119, -1.968, 0.239], [-0.375, -3.557, 0.424], [-1.392, -1.739, -1.148], [-2.16, -1.848, 1.22], [-0.871, 1.275, 0.094], [-2.054, 1.228, 0.77], [-2.831, 2.329, 0.297], [-2.063, 2.963, -0.621], [-0.864, 2.34, -0.761], [3.798, 1.827, -1.418], [4.804, 0.322, -1.039], [2.867, -0.723, 0.014], [1.481, 1.928, -0.825], [-1.156, -4.257, 0.135], [0.475, -3.634, -0.248], [-0.081, -3.703, 1.456], [-2.34, 0.493, 1.501], [-3.824, 2.606, 0.6], [-2.215, 3.827, -1.241]]}

## CC[C@@H](N)C(=O)NCN

Bonds of each atom but hydrogen, with their lengths:
C1: C2 1.520, H10 1.089, H11 1.091, H12 1.091
C2: C1 1.520, C3 1.527, H13 1.094, H14 1.088
C3: C2 1.527, N4 1.464, C5 1.530, H15 1.094
N4: C3 1.464, H16 1.011, H17 1.014
C5: C3 1.530, O6 1.224, N7 1.347
O6: C5 1.224
N7: C5 1.347, C8 1.456, H18 1.007
C8: N7 1.456, N9 1.443, H19 1.087, H20 1.088
N9: C8 1.443, H21 1.010, H22 1.012

Double bond: C5=O6

C3 [C@@H]: H15, N4, C5 clockwise seen from C2

{"atoms": ["C", "C", "C", "N", "C", "O", "N", "C", "N", "H", "H", "H", "H", "H", "H", "H", "H", "H", "H", "H", "H", "H"],
 "positions": [[-3.03, -1.087, 0.04], [-1.853, -0.215, -0.367], [-0.664, -0.351, 0.581], [-0.053, -1.681, 0.619], [0.381, 0.721, 0.265], [0.057, 1.864, -0.028], [1.666, 0.327, 0.356], [2.747, 1.277, 0.135], [2.907, 1.736, -1.224], [-3.865, -0.96, -0.648], [-2.768, -2.146, 0.043], [-3.379, -0.824, 1.04], [-1.52, -0.475, -1.376], [-2.142, 0.833, -0.396], [-1.002, -0.123, 1.596], [-0.608, -2.306, 1.188], [-0.038, -2.079, -0.313], [1.83, -0.63, 0.623], [3.666, 0.799, 0.466], [2.563, 2.151, 0.757], [3.049, 0.955, -1.849], [2.059, 2.209, -1.509]]}

## C=C[C@@H](CC)N/C=C/C(F)(F)F

Bonds of each atom but hydrogen, with their lengths:
C1: C2 1.330, H13 1.081, H14 1.079
C2: C1 1.330, C3 1.508, H15 1.085
C3: C2 1.508, C4 1.528, N6 1.444, H16 1.097
C4: C3 1.528, C5 1.522, H17 1.091, H18 1.094
C5: C4 1.522, H19 1.089, H20 1.089, H21 1.088
N6: C3 1.444, C7 1.360, H22 1.003
C7: N6 1.360, C8 1.342, H23 1.082
C8: C7 1.342, C9 1.476, H24 1.079
C9: C8 1.476, F10 1.347, F11 1.347, F12 1.342
F10: C9 1.347
F11: C9 1.347
F12: C9 1.342

Double bonds: C1=C2, C7=C8

C3 [C@@H]: H16, C4, N6 clockwise seen from C2
C7=C8 E: N6 and C9 on opposite sides

{"atoms": ["C", "C", "C", "C", "C", "N", "C", "C", "C", "F", "F", "F", "H", "H", "H", "H", "H", "H", "H", "H", "H", "H", "H", "H"],
 "positions": [[-2.421, -0.788, 0.09], [-1.441, -0.786, 0.989], [0.029, -0.659, 0.679], [0.779, -1.917, 1.116], [2.292, -1.758, 1.09], [0.316, -0.389, -0.71], [0.137, 0.823, -1.301], [-0.31, 1.939, -0.705], [-0.396, 3.217, -1.439], [0.382, 4.173, -0.896], [-1.645, 3.721, -1.432], [-0.031, 3.111, -2.726], [-2.218, -0.661, -0.964], [-3.451, -0.9, 0.392], [-1.677, -0.894, 2.042], [0.427, 0.185, 1.256], [0.448, -2.176, 2.123], [0.464, -2.743, 0.471], [2.608, -0.966, 1.768], [2.785, -2.679, 1.396], [2.648, -1.501, 0.094], [0.504, -1.173, -1.306], [0.411, 0.853, -2.347], [-0.641, 1.972, 0.321]]}

## C=C/C=C(/C(=O)C=O)[C@@H]1CO1

Bonds of each atom but hydrogen, with their lengths:
C1: C2 1.341, H12 1.083, H13 1.078
C2: C1 1.341, C3 1.449, H14 1.078
C3: C2 1.449, C4 1.354, H15 1.081
C4: C3 1.354, C5 1.469, C9 1.488
C5: C4 1.469, O6 1.221, C7 1.532
O6: C5 1.221
C7: C5 1.532, O8 1.204, H16 1.102
O8: C7 1.204
C9: C4 1.488, C10 1.462, O11 1.426, H17 1.085
C10: C9 1.462, O11 1.431, H18 1.081, H19 1.082
O11: C9 1.426, C10 1.431

Double bonds: C1=C2, C3=C4, C5=O6, C7=O8

C3=C4 E: C2 and C5 on opposite sides

{"atoms": ["C", "C", "C", "C", "C", "O", "C", "O", "C", "C", "O", "H", "H", "H", "H", "H", "H", "H", "H"],
 "positions": [[-2.305, -2.157, 0.657], [-1.219, -1.391, 0.839], [-0.884, -0.353, -0.115], [0.162, 0.503, -0.039], [0.34, 1.587, -1.015], [1.202, 2.44, -0.875], [-0.501, 1.754, -2.285], [-1.235, 0.937, -2.779], [1.192, 0.515, 1.035], [2.494, -0.115, 0.825], [1.514, -0.717, 1.676], [-2.945, -2.022, -0.206], [-2.572, -2.93, 1.36], [-0.58, -1.538, 1.695], [-1.549, -0.257, -0.962], [-0.307, 2.736, -2.746], [1.162, 1.37, 1.702], [3.363, 0.28, 1.333], [2.671, -0.646, -0.101]]}

## C[C@@H](CCF)OC(=O)COc1ccccc1

Bonds of each atom but hydrogen, with their lengths:
C1: C2 1.512, H17 1.087, H18 1.089, H19 1.089
C2: C1 1.512, C3 1.514, O6 1.452, H20 1.090
C3: C2 1.514, C4 1.511, H21 1.091, H22 1.091
C4: C3 1.511, F5 1.390, H23 1.088, H24 1.091
F5: C4 1.390
O6: C2 1.452, C7 1.331
C7: O6 1.331, O8 1.206, C9 1.519
O8: C7 1.206
C9: C7 1.519, O10 1.404, H25 1.089, H26 1.090
O10: C9 1.404, C11 1.367
C11: O10 1.367, C12 1.393, C16 1.392
C12: C11 1.393, C13 1.386, H27 1.081
C13: C12 1.386, C14 1.393, H28 1.081
C14: C13 1.393, C15 1.386, H29 1.081
C15: C14 1.386, C16 1.395, H30 1.081
C16: C11 1.392, C15 1.395, H31 1.080

Double bond: C7=O8
Aromatic bonds: C11:C12, C11:C16, C12:C13, C13:C14, C14:C15, C15:C16

C2 [C@@H]: H20, C3, O6 clockwise seen from C1

{"atoms": ["C", "C", "C", "C", "F", "O", "C", "O", "C", "O", "C", "C", "C", "C", "C", "C", "H", "H", "H", "H", "H", "H", "H", "H", "H", "H", "H", "H", "H", "H", "H"],
 "positions": [[2.608, 2.402, -0.644], [1.457, 1.446, -0.863], [1.867, 0.186, -1.596], [0.708, -0.75, -1.848], [1.15, -1.817, -2.621], [0.939, 1.01, 0.421], [0.064, 1.821, 1.012], [-0.278, 2.901, 0.597], [-0.46, 1.247, 2.317], [-0.375, -0.151, 2.415], [-1.106, -0.877, 1.516], [-0.839, -2.244, 1.492], [-1.517, -3.062, 0.602], [-2.465, -2.528, -0.268], [-2.73, -1.168, -0.231], [-2.055, -0.331, 0.657], [2.273, 3.282, -0.101], [3.009, 2.721, -1.605], [3.401, 1.911, -0.082], [0.643, 1.951, -1.384], [2.64, -0.332, -1.026], [2.3, 0.476, -2.555], [0.302, -1.157, -0.924], [-0.091, -0.253, -2.4], [0.155, 1.642, 3.124], [-1.478, 1.613, 2.453], [-0.093, -2.639, 2.167], [-1.299, -4.121, 0.582], [-2.987, -3.167, -0.966], [-3.463, -0.739, -0.899], [-2.279, 0.726, 0.659]]}

## O=P(O)(O)Oc1cccc([C@@H]2CO2)c1

Bonds of each atom but hydrogen, with their lengths:
O1: P2 1.455
P2: O1 1.455, O3 1.575, O4 1.578, O5 1.578
O3: P2 1.575, H15 0.961
O4: P2 1.578, H16 0.960
O5: P2 1.578, C6 1.396
C6: O5 1.396, C7 1.387, C14 1.384
C7: C6 1.387, C8 1.388, H17 1.080
C8: C7 1.388, C9 1.392, H18 1.080
C9: C8 1.392, C10 1.393, H19 1.081
C10: C9 1.393, C11 1.483, C14 1.394
C11: C10 1.483, C12 1.466, O13 1.429, H20 1.084
C12: C11 1.466, O13 1.428, H21 1.082, H22 1.084
O13: C11 1.429, C12 1.428
C14: C6 1.384, C10 1.394, H23 1.080

Double bond: O1=P2
Aromatic bonds: C6:C7, C6:C14, C7:C8, C8:C9, C9:C10, C10:C14

{"atoms": ["O", "P", "O", "O", "O", "C", "C", "C", "C", "C", "C", "C", "O", "C", "H", "H", "H", "H", "H", "H", "H", "H", "H"],
 "positions": [[-1.734, 0.878, 2.196], [-1.094, 2.085, 1.695], [-0.85, 3.217, 2.763], [-1.864, 2.829, 0.536], [0.354, 1.941, 1.085], [0.578, 1.04, 0.043], [0.94, 1.557, -1.192], [1.212, 0.674, -2.228], [1.11, -0.699, -2.024], [0.737, -1.199, -0.779], [0.592, -2.661, -0.577], [-0.542, -3.217, 0.168], [0.756, -3.144, 0.758], [0.479, -0.321, 0.272], [-0.826, 2.854, 3.652], [-2.794, 2.589, 0.529], [1.009, 2.627, -1.321], [1.504, 1.056, -3.195], [1.324, -1.384, -2.833], [1.056, -3.284, -1.333], [-0.888, -4.218, -0.054], [-1.27, -2.531, 0.585], [0.208, -0.69, 1.25]]}